Computed conformers (gas phase, atoms numbered as in the SMILES, hydrogens last, ±0.4 kJ/mol)

NC(=O)c1ccc(C(=O)c2ccccc2Cc2ccccc2)cc1:

conformer: shape, energy above the lowest (kJ/mol)
1: H25-N1-C2-O3 -9°; N1-C2-C4-C5 19°; C6-C7-C8-O9 -17°; C7-C8-C10-C11 -61°; C14-C15-C16-C17 117°, 0.0
2: H25-N1-C2-O3 -160°; N1-C2-C4-C5 -160°; C6-C7-C8-O9 13°; C7-C8-C10-C11 64°; C14-C15-C16-C17 -115°, 0.0
3: H25-N1-C2-O3 -160°; N1-C2-C4-C5 -160°; C6-C7-C8-O9 -11°; C7-C8-C10-C11 -66°; C14-C15-C16-C17 116°, 0.2
4: H25-N1-C2-O3 9°; N1-C2-C4-C5 158°; C6-C7-C8-O9 -25°; C7-C8-C10-C11 118°; C14-C15-C16-C17 -90°, 3.5
5: H25-N1-C2-O3 -161°; N1-C2-C4-C5 17°; C6-C7-C8-O9 22°; C7-C8-C10-C11 -127°; C14-C15-C16-C17 -126°, 7.5

C#C[C@H]1CCC[C@H](OP(=O)(O)O)C1:

1: C6-C7-O8-P9 98°; C7-O8-P9-O10 -50°; O8-P9-O11-H23 106°; O8-P9-O12-H24 -155°; C2 on C3 axial; O8 on C7 equatorial, 0.0
2: C6-C7-O8-P9 107°; C7-O8-P9-O10 50°; O8-P9-O11-H23 -104°; O8-P9-O12-H24 159°; C2 on C3 equatorial; O8 on C7 axial, 0.2
3: C6-C7-O8-P9 148°; C7-O8-P9-O10 56°; O8-P9-O11-H23 152°; O8-P9-O12-H24 -112°; C2 on C3 axial; O8 on C7 equatorial, 0.5
4: C6-C7-O8-P9 115°; C7-O8-P9-O10 179°; O8-P9-O11-H23 -169°; O8-P9-O12-H24 105°; C2 on C3 equatorial; O8 on C7 axial, 3.7
5: C6-C7-O8-P9 112°; C7-O8-P9-O10 179°; O8-P9-O11-H23 105°; O8-P9-O12-H24 -170°; C2 on C3 axial; O8 on C7 equatorial, 4.6

C#C[C@H]1CCC[C@@H](OP(=O)(O)O)C1:

1: C6-C7-O8-P9 -162°; C7-O8-P9-O10 3°; O8-P9-O11-H23 32°; O8-P9-O12-H24 -115°; C2 on C3 axial; O8 on C7 axial, 0.0
2: C6-C7-O8-P9 -95°; C7-O8-P9-O10 50°; O8-P9-O11-H23 -104°; O8-P9-O12-H24 157°; C2 on C3 equatorial; O8 on C7 equatorial, 1.4
3: C6-C7-O8-P9 -117°; C7-O8-P9-O10 -179°; O8-P9-O11-H23 -105°; O8-P9-O12-H24 169°; C2 on C3 equatorial; O8 on C7 equatorial, 6.2
4: C6-C7-O8-P9 -77°; C7-O8-P9-O10 -19°; O8-P9-O11-H23 -116°; O8-P9-O12-H24 -172°; C2 on C3 equatorial; O8 on C7 equatorial, 6.7
5: C6-C7-O8-P9 76°; C7-O8-P9-O10 -37°; O8-P9-O11-H23 -155°; O8-P9-O12-H24 -50°; C2 on C3 equatorial; O8 on C7 equatorial, 10.7